Conformers of N#C/C=C/C=C/C=C\c1ccc(N)cc1, computed (gas phase, atoms numbered as in the SMILES, hydrogens last, machine-learned potential, ±0.4 kJ/mol)

conformer,shape,energy above the lowest (kJ/mol)
1,C3-C4-C5-C6 -179°; C5-C6-C7-C8 -175°; C7-C8-C9-C10 37°; C11-C12-N13-H24 -26°,0.0
2,C3-C4-C5-C6 16°; C5-C6-C7-C8 -175°; C7-C8-C9-C10 38°; C11-C12-N13-H24 156°,13.0
3,C3-C4-C5-C6 18°; C5-C6-C7-C8 -174°; C7-C8-C9-C10 38°; C11-C12-N13-H24 -26°,13.0
4,C3-C4-C5-C6 -179°; C5-C6-C7-C8 -31°; C7-C8-C9-C10 140°; C11-C12-N13-H24 -158°,16.7
5,C3-C4-C5-C6 178°; C5-C6-C7-C8 32°; C7-C8-C9-C10 43°; C11-C12-N13-H24 -26°,16.8